# Vibrations, calculated (gas phase, harmonic)

## C[Si](C)(C)[C@@H]1C=CCC[C@@H]1c1cccs1, C13H20SSi

Vibrational wavenumbers, cm⁻¹: 48, 72, 79, 95, 114, 151, 167, 182, 193, 196, 215, 222, 230, 238, 254, 262, 302, 362, 428, 445, 514, 556, 579, 590, 628, 660, 680, 695, 698, 708, 716, 725, 760, 767, 782, 818, 843, 859, 860, 866, 870, 884, 913, 917, 977, 991, 997, 1037, 1061, 1072, 1093, 1115, 1141, 1157, 1192, 1228, 1258, 1273, 1281, 1286, 1293, 1314, 1332, 1336, 1377, 1385, 1406, 1424, 1456, 1462, 1463, 1470, 1473, 1480, 1484, 1486, 1504, 1575, 1693, 2976, 2994, 3015, 3023, 3024, 3025, 3048, 3060, 3099, 3100, 3102, 3105, 3114, 3118, 3120, 3150, 3171, 3210, 3224, 3255
Zero-point energy: 185.3 kcal/mol
Entropy at 298.15 K (vibrations below 60 cm^-1 counted as 60): 540.1 J/(mol K)
Rotational constants (GHz): 0.669, 0.418, 0.329

## C[Si](C)(C)[C@@H]1CCC=C[C@@H]1Br, C9H17BrSi

Vibrational wavenumbers, cm⁻¹: 48, 79, 94, 118, 138, 147, 163, 168, 177, 200, 212, 222, 243, 295, 347, 398, 439, 531, 600, 627, 676, 682, 700, 702, 738, 757, 764, 805, 861, 865, 866, 883, 926, 964, 980, 996, 1047, 1076, 1106, 1159, 1177, 1200, 1239, 1278, 1286, 1287, 1295, 1312, 1355, 1378, 1385, 1426, 1457, 1461, 1463, 1468, 1473, 1478, 1480, 1494, 1693, 2951, 3011, 3024, 3024, 3029, 3032, 3063, 3079, 3103, 3104, 3106, 3107, 3108, 3116, 3133, 3160, 3183
Zero-point energy: 149.0 kcal/mol
Entropy at 298.15 K (vibrations below 60 cm^-1 counted as 60): 500.5 J/(mol K)
Rotational constants (GHz): 0.825, 0.604, 0.427

## C[Si](C)(C)[C@@H]1CCC=C[C@@H]1C=O, C10H18OSi

Vibrational wavenumbers, cm⁻¹: 54, 68, 104, 110, 126, 147, 155, 170, 175, 196, 204, 216, 233, 270, 293, 350, 412, 463, 505, 613, 665, 680, 686, 696, 701, 713, 753, 766, 801, 811, 860, 864, 871, 888, 940, 975, 994, 996, 1012, 1068, 1078, 1136, 1167, 1194, 1226, 1267, 1282, 1284, 1285, 1292, 1332, 1342, 1377, 1378, 1418, 1430, 1457, 1462, 1465, 1469, 1475, 1479, 1482, 1498, 1700, 1777, 2917, 2977, 2991, 3013, 3021, 3026, 3030, 3033, 3060, 3080, 3100, 3102, 3102, 3106, 3120, 3144, 3148, 3170
Zero-point energy: 160.8 kcal/mol
Entropy at 298.15 K (vibrations below 60 cm^-1 counted as 60): 505.1 J/(mol K)
Rotational constants (GHz): 1.180, 0.638, 0.537

## C[Si](C)(C)[C@@H]1CCC=C[C@H]1C=O, C10H18OSi

Vibrational wavenumbers, cm⁻¹: 20, 54, 68, 109, 120, 151, 156, 183, 186, 191, 219, 224, 250, 272, 303, 333, 405, 424, 499, 566, 620, 678, 682, 692, 700, 705, 752, 765, 797, 860, 862, 872, 882, 918, 940, 963, 994, 1018, 1031, 1088, 1102, 1114, 1166, 1191, 1223, 1263, 1283, 1289, 1291, 1299, 1300, 1364, 1373, 1377, 1410, 1423, 1459, 1460, 1463, 1472, 1473, 1479, 1482, 1495, 1697, 1775, 2901, 2965, 3020, 3026, 3027, 3027, 3028, 3031, 3065, 3080, 3104, 3108, 3109, 3112, 3114, 3122, 3150, 3173
Zero-point energy: 160.7 kcal/mol
Entropy at 298.15 K (vibrations below 60 cm^-1 counted as 60): 509.8 J/(mol K)
Rotational constants (GHz): 0.991, 0.683, 0.479

## C[Si](C)(C)[C@@H]1CCC=C[C@H]1F, C9H17FSi

Vibrational wavenumbers, cm⁻¹: 6, 75, 115, 125, 150, 158, 168, 180, 189, 208, 224, 248, 304, 325, 367, 452, 457, 558, 621, 677, 678, 689, 701, 705, 756, 767, 801, 858, 861, 876, 884, 918, 948, 993, 1005, 1033, 1072, 1086, 1119, 1174, 1201, 1225, 1278, 1286, 1290, 1297, 1299, 1346, 1372, 1378, 1400, 1427, 1457, 1459, 1460, 1470, 1472, 1477, 1482, 1497, 1705, 2998, 3015, 3018, 3024, 3026, 3027, 3030, 3064, 3081, 3107, 3107, 3110, 3110, 3114, 3127, 3160, 3183
Zero-point energy: 150.3 kcal/mol
Entropy at 298.15 K (vibrations below 60 cm^-1 counted as 60): 481.9 J/(mol K)
Rotational constants (GHz): 1.396, 0.694, 0.557

## C[Si](C)(C)[C@@H]1CCC=C[C@@H]1S, C9H18SSi

Vibrational wavenumbers, cm⁻¹: 53, 85, 104, 129, 142, 154, 169, 174, 188, 200, 212, 228, 231, 267, 299, 349, 444, 459, 556, 605, 636, 678, 684, 698, 701, 716, 758, 763, 802, 857, 862, 867, 879, 916, 930, 978, 983, 994, 1060, 1075, 1101, 1164, 1191, 1222, 1267, 1276, 1284, 1286, 1293, 1315, 1336, 1374, 1378, 1423, 1457, 1461, 1463, 1469, 1473, 1480, 1481, 1495, 1694, 2704, 2960, 3012, 3022, 3023, 3024, 3028, 3050, 3059, 3070, 3102, 3103, 3105, 3107, 3114, 3131, 3156, 3178
Zero-point energy: 154.7 kcal/mol
Entropy at 298.15 K (vibrations below 60 cm^-1 counted as 60): 497.9 J/(mol K)
Rotational constants (GHz): 1.116, 0.651, 0.515